Calculated geometry (isolated molecules, Å, at the energy minimum)

34
C12H18O3S
O 3.8205 -0.1844 2.6365
H -1.9193 -2.7077 1.6945
C -0.5430 -1.1800 1.1006
H 1.1949 0.9410 -1.7648
C -2.7012 -1.4511 0.1214
C -0.9100 1.4992 -1.5648
H 1.4628 -1.0474 3.6081
C -1.2486 0.3233 -0.6547
H -1.7627 2.6790 -3.1442
H -3.6460 -1.9727 0.0599
H -0.3706 3.5837 -1.3497
C 3.2770 -2.6285 1.8775
C -1.7490 -1.8701 1.0342
C 1.3045 -0.7856 2.5629
H 0.2223 2.5683 -0.0367
S 2.9226 -0.9044 1.7814
H -3.2237 -0.0598 -1.4139
H 0.6819 0.3737 0.2942
O 2.8100 -0.5532 0.3952
H 3.3417 -2.9223 2.9212
C -0.2851 -0.1045 0.2689
H 0.1454 0.2773 -3.0169
H -2.2799 0.9951 -3.1803
C -0.6186 2.7367 -0.7086
H 2.4967 -3.1733 1.3546
H 1.0178 0.2648 2.4834
C -2.4593 -0.3606 -0.7142
C -2.0520 1.8328 -2.5209
H 0.5859 1.9899 -3.0477
H -1.4879 3.0036 -0.1069
H 4.2363 -2.7588 1.3829
H -2.9600 2.1085 -1.9838
C 0.3320 1.1532 -2.3951
O 0.3646 -1.6655 2.0260
SMILES: CC(C)(C)c1cccc(OCS(C)(=O)=O)c1

47
C14H26N4O2S
N -0.5945 -2.2307 2.1909
C -1.3605 -2.0191 3.4213
H 0.5528 0.3591 -4.9236
H -0.1770 -0.2736 -3.4418
H 2.0840 3.0453 -2.9355
H 0.7103 -1.9284 0.0233
N 0.1577 2.6472 -3.5325
H 3.1181 -0.9557 -5.4423
C 1.7092 0.8577 -3.1945
H 3.1823 1.2391 -4.7177
C 0.2907 0.6570 0.6986
O 0.0182 4.0424 -3.4559
H -2.5445 -1.0789 5.5924
C 0.7636 -0.0897 -3.9499
H -0.7197 -2.2975 4.2608
H 0.3804 -2.0107 2.3550
H -0.9901 -0.2782 5.5532
H -1.1875 1.4198 3.0854
S 1.9312 0.3762 -1.4385
H -2.2091 -2.7065 3.4280
C 0.2253 0.4296 -0.8112
H -0.2812 1.2516 -1.3169
C 1.3436 2.3009 -3.2210
C -1.0908 -1.4028 1.1034
H 0.4284 1.7205 0.8946
H -2.1355 1.7721 5.0852
C -0.9602 0.1183 1.3799
H 3.8985 0.6948 -3.2039
H -0.8891 4.1761 -3.7384
H 1.4837 -1.8243 -3.2510
N -2.6326 0.9846 5.4786
C -0.3549 -1.7632 -0.1803
C -0.9298 0.3775 2.8881
O -0.5165 -0.7299 -1.1396
H 3.5912 -1.5826 -3.8694
H -0.7543 -2.6713 -0.6232
H 0.0885 0.2306 3.2675
H -3.5745 1.0201 5.1115
H -2.1485 -1.6469 0.9787
C 2.9060 -0.9056 -4.3749
C -1.8646 -0.5750 3.6195
H -2.8618 -0.4812 3.1733
H -1.8335 0.6191 0.9528
N 1.5159 -1.3231 -4.1298
C 3.0534 0.5557 -3.8774
C -1.9899 -0.2703 5.1109
H 1.1674 0.1496 1.1161
SMILES: NC[C@@H]1CN[C@@H]2CO[C@H](S[C@@]3(/C=N/O)CCNC3)C[C@@H]2C1

35
C14H19NO
H 3.5805 2.0413 -3.4992
H -0.8043 -0.1510 -1.0606
C 0.4626 3.2033 -2.8761
C 0.1143 -0.6550 1.6751
H -1.4769 -1.3665 3.6900
H 1.7953 0.1396 0.4937
C 2.0844 1.0116 -2.3598
C -0.5126 -2.9139 0.7635
H -2.2516 -0.8761 0.0419
H -1.2353 -3.7281 0.8344
C 0.7830 1.0301 -1.8566
H 2.1383 4.0008 -3.9567
C -0.3110 0.7272 2.1997
H -2.6534 -0.3500 1.6799
H -0.2913 -2.6562 3.4508
H -0.1755 4.0524 -3.0780
C -0.9778 -1.7300 1.6079
C -1.1985 -2.2023 3.0487
O -0.8315 1.1465 3.2018
N 0.1386 1.3481 1.0657
C 2.5717 2.0739 -3.1125
H -0.4132 -2.6494 -0.2882
H 0.9349 -1.0446 2.2815
H 0.6952 -1.0400 -1.3318
C 0.7026 0.1385 0.4548
C -2.3092 -1.1931 1.0808
H 2.7182 0.1553 -2.1649
H -1.0345 2.1615 -1.7425
H -3.0644 -1.9777 1.1412
H -1.9937 -2.9481 3.0805
H 0.3467 2.3203 0.9026
C -0.0217 2.1376 -2.1239
C 1.7613 3.1746 -3.3712
C 0.2789 -0.0922 -0.9885
H 0.4501 -3.2885 1.1159
SMILES: CC(C)(C)[C@@H]1C(=O)N[C@@H]1Cc1ccccc1